**Bonds broken and formed, calculated (isolated molecules, 298.15 K, bond dissociation enthalpies in kJ/mol, ±1.8 kJ/mol)**

CCSCF + ammonia, N -> ethylamine, CCN + FCS; broken C-S in CCSCF 308.0, N-H in ammonia, N 448.6; formed C-N in ethylamine, CCN 356.1, S-H in FCS 363.7; ΔH 756.6 - 719.8 = 36.8 kJ/mol